# Computed conformers (gas phase, atoms numbered as in the SMILES, hydrogens last, ±0.004 eV)

## COC[C@@H](O)Cc1ccc(N)cc1

conformer: shape | ΔE (eV)
- 1: C1-O2-C3-C4 178°; O2-C3-C4-O5 -62°; C3-C4-O5-H20 50°; C3-C4-C6-C7 60°; C4-C6-C7-C8 79° | 0.000
- 2: C1-O2-C3-C4 -178°; O2-C3-C4-O5 57°; C3-C4-O5-H20 -46°; C3-C4-C6-C7 65°; C4-C6-C7-C8 73°; hydrogen bond O5-H···O2 2.23 Å | 0.001
- 3: C1-O2-C3-C4 -172°; O2-C3-C4-O5 59°; C3-C4-O5-H20 -45°; C3-C4-C6-C7 -51°; C4-C6-C7-C8 108°; hydrogen bond O5-H···O2 2.24 Å | 0.019
- 4: C1-O2-C3-C4 -175°; O2-C3-C4-O5 56°; C3-C4-O5-H20 -48°; C3-C4-C6-C7 171°; C4-C6-C7-C8 76°; hydrogen bond O5-H···O2 2.23 Å | 0.037

## C=C[C@@]1(N(C)[C@@H]2CCN[C@H]2Br)C[C@@H](C(F)F)N[C@@H]1[Si](C)(C)C

- 1: C1-C2-C3-N4 -93°; C2-C3-N4-C5 74°; C3-N4-C6-C7 -159°; C12-C13-C14-F15 -178°; N17-C18-Si19-C20 -80° | 0.000
- 2: C1-C2-C3-N4 115°; C2-C3-N4-C5 -57°; C3-N4-C6-C7 -97°; C12-C13-C14-F15 -71°; N17-C18-Si19-C20 -71° | 0.154
- 3: C1-C2-C3-N4 109°; C2-C3-N4-C5 -59°; C3-N4-C6-C7 -91°; C12-C13-C14-F15 -68°; N17-C18-Si19-C20 64° | 0.295
- 4: C1-C2-C3-N4 128°; C2-C3-N4-C5 78°; C3-N4-C6-C7 -49°; C12-C13-C14-F15 -71°; N17-C18-Si19-C20 154° | 0.316
- 5: C1-C2-C3-N4 111°; C2-C3-N4-C5 -59°; C3-N4-C6-C7 -90°; C12-C13-C14-F15 45°; N17-C18-Si19-C20 -61° | 0.360

## C=C[C@@]1(N(C)[C@@H]2CCN[C@H]2Br)C[C@@H](C(F)F)N[C@H]1[Si](C)(C)C

- 1: C1-C2-C3-N4 16°; C2-C3-N4-C5 -160°; C3-N4-C6-C7 -147°; C12-C13-C14-F15 -60°; N17-C18-Si19-C20 43° | 0.000
- 2: C1-C2-C3-N4 -142°; C2-C3-N4-C5 50°; C3-N4-C6-C7 -95°; C12-C13-C14-F15 180°; N17-C18-Si19-C20 -66° | 0.038
- 3: C1-C2-C3-N4 11°; C2-C3-N4-C5 72°; C3-N4-C6-C7 -65°; C12-C13-C14-F15 -64°; N17-C18-Si19-C20 -70° | 0.303
- 4: C1-C2-C3-N4 -143°; C2-C3-N4-C5 68°; C3-N4-C6-C7 -62°; C12-C13-C14-F15 -64°; N17-C18-Si19-C20 -67° | 0.338

## CC(C)[C@]1(C(=O)Nc2cccnc2)CN[C@@H](N(O)CCO)NC1

- 1: C1-C2-C4-C5 66°; C2-C4-C5-O6 42°; C4-C5-N7-C8 -174°; C5-N7-C8-C9 -24°; N15-C16-N17-O18 54°; C2 on C4 equatorial; C5 on C4 axial; N17 on C16 equatorial; hydrogen bond N7-H···N15 1.91 Å | 0.000
- 2: C1-C2-C4-C5 -77°; C2-C4-C5-O6 19°; C4-C5-N7-C8 -178°; C5-N7-C8-C9 -2°; N15-C16-N17-O18 68°; C2 on C4 equatorial; C5 on C4 axial; N17 on C16 equatorial; hydrogen bond N7-H···N15 1.85 Å; hydrogen bond O18-H···O21 1.94 Å | 0.073
- 3: C1-C2-C4-C5 71°; C2-C4-C5-O6 102°; C4-C5-N7-C8 175°; C5-N7-C8-C9 -167°; N15-C16-N17-O18 62°; C2 on C4 equatorial; C5 on C4 axial; N17 on C16 equatorial; hydrogen bond O21-H···N22 1.93 Å | 0.148
- 4: C1-C2-C4-C5 -49°; C2-C4-C5-O6 111°; C4-C5-N7-C8 177°; C5-N7-C8-C9 -179°; N15-C16-N17-O18 71°; C2 on C4 equatorial; C5 on C4 axial; N17 on C16 equatorial; hydrogen bond N22-H···O6 2.29 Å | 0.173
- 5: C1-C2-C4-C5 -49°; C2-C4-C5-O6 117°; C4-C5-N7-C8 175°; C5-N7-C8-C9 13°; N15-C16-N17-O18 -62°; C2 on C4 equatorial; C5 on C4 axial; N17 on C16 equatorial; hydrogen bond O18-H···N15 2.10 Å; hydrogen bond N22-H···O6 2.29 Å | 0.183

## N#Cc1ccc(CC(O)(O)B(O)O)cc1

- 1: C5-C6-C7-C8 -92°; C6-C7-C8-O9 -63°; C7-C8-O9-H20 -64°; C7-C8-O10-H21 -174°; C7-C8-B11-O12 55°; hydrogen bond O13-H···O9 2.14 Å | 0.000
- 2: C5-C6-C7-C8 84°; C6-C7-C8-O9 -64°; C7-C8-O9-H20 -160°; C7-C8-O10-H21 48°; C7-C8-B11-O12 -110°; hydrogen bond O12-H···O9 2.27 Å | 0.052
- 3: C5-C6-C7-C8 93°; C6-C7-C8-O9 178°; C7-C8-O9-H20 177°; C7-C8-O10-H21 -54°; C7-C8-B11-O12 76°; hydrogen bond O13-H···O10 2.27 Å | 0.055
- 4: C5-C6-C7-C8 100°; C6-C7-C8-O9 -175°; C7-C8-O9-H20 -66°; C7-C8-O10-H21 -160°; C7-C8-B11-O12 -41°; hydrogen bond O10-H···O13 2.26 Å | 0.151
- 5: C5-C6-C7-C8 -94°; C6-C7-C8-O9 57°; C7-C8-O9-H20 -58°; C7-C8-O10-H21 -169°; C7-C8-B11-O12 -28° | 0.153

## CP(C)c1c(O)c(S)c(O)n1[P@@](C)CS[C@@H]1C[C@@H]1O[Si](C)(C)C

- 1: C1-P2-C4-C5 129°; C4-C5-O6-H30 0°; C5-C7-S8-H31 85°; C7-C9-O10-H32 -1°; C9-N11-P12-C13 -50° | 0.000
- 2: C1-P2-C4-C5 51°; C4-C5-O6-H30 -178°; C5-C7-S8-H31 94°; C7-C9-O10-H32 -179°; C9-N11-P12-C13 128° | 0.076
- 3: C1-P2-C4-C5 126°; C4-C5-O6-H30 0°; C5-C7-S8-H31 85°; C7-C9-O10-H32 -1°; C9-N11-P12-C13 -49° | 0.097
- 4: C1-P2-C4-C5 121°; C4-C5-O6-H30 177°; C5-C7-S8-H31 -94°; C7-C9-O10-H32 126°; C9-N11-P12-C13 -28° | 0.108
- 5: C1-P2-C4-C5 -49°; C4-C5-O6-H30 177°; C5-C7-S8-H31 -91°; C7-C9-O10-H32 2°; C9-N11-P12-C13 129° | 0.175